## Calculated bond dissociation enthalpy by substituent (gas phase, 298.15 K, ±0.02 eV)

substituent,molecule,product,bond dissociation enthalpy (eV)
chloromethyl,COCCC(O)(CCl)OC,[CH2]OC(O)(CCl)CCOC + [H],4.199
4-fluorophenyl,COCCC(O)(OC)c1ccc(F)cc1,[CH2]OC(O)(CCOC)c1ccc(F)cc1 + [H],4.213
dimethylamino,COCCC(O)(OC)N(C)C,[CH2]OC(O)(CCOC)N(C)C + [H],4.222
cyano,COCCC(O)(C#N)OC,[CH2]OC(O)(C#N)CCOC + [H],4.280
4-cyanophenyl,COCCC(O)(OC)c1ccc(C#N)cc1,[CH2]OC(O)(CCOC)c1ccc(C#N)cc1 + [H],4.318

substituent,molecule,product,bond dissociation enthalpy (eV)
tert-butyl,CC(C)(C)CC(C)(C)CN,C[C](CN)CC(C)(C)C + [CH3],3.553
dimethylamino,CN(C)CC(C)(C)CN,C[C](CN)CN(C)C + [CH3],3.746
formyl,CC(C)(CN)CC=O,[CH3] + C[C](CN)CC=O,3.759
acetamido,CC(=O)NCC(C)(C)CN,C[C](CN)CNC(C)=O + [CH3],3.839
ethynyl,C#CCC(C)(C)CN,C#CC[C](C)CN + [CH3],3.870